# Geometry and vibrations of C#C/N=C\C=C\S, C5H5NS, calculated (gas phase, Å, at the energy minimum)

Harmonic vibrations (cm^-1): 93, 123, 160, 216, 311, 345, 372, 443, 538, 570, 619, 688, 825, 829, 946, 948, 985, 986, 1175, 1269, 1313, 1407, 1606, 1642, 2143, 2702, 3139, 3169, 3181, 3470
Zero-point energy: 2.245 eV
Entropy at 298.15 K (vibrations below 60 cm^-1 counted as 60): 364.8 J/(mol K)
Rotational constants (GHz): 6.135, 0.874, 0.765

12
C5H5NS
H 3.69 1.32 0.40
H 0.55 -0.66 -0.10
H -0.06 -2.98 -0.56
C -0.48 -0.34 -0.08
H -2.52 -0.84 -0.26
C -0.74 1.06 0.17
H -1.78 1.38 0.18
C -1.49 -1.19 -0.28
C 2.64 1.48 0.38
N 0.14 1.98 0.37
S -1.39 -2.90 -0.60
C 1.44 1.67 0.37